Isomers (calculated, isolated molecules, 298.15 K)

**C9H11NS (±0.2 kcal/mol)**

| isomer | enthalpy above the lowest of these (kcal/mol) |
| --- | --- |
| NC/C=C/C=C\c1cccs1 | 2.8 |
| NC/C=C\C=C/c1cccs1 | 4.4 |
| NC/C=C/C=C/c1cccs1 | 0.0 |
| NC/C=C\C=C\c1cccs1 | 1.4 |

**C3H6N2O3S (±0.4 kcal/mol)**

| isomer | enthalpy above the lowest of these (kcal/mol) |
| --- | --- |
| O=C(O)NC(=S)NCO | 0.0 |
| N#CCS(=O)(=O)NCO | 43.9 |
| CSC[C@H](N=O)[N+](=O)[O-] | 148.4 |
| O=CN(CS)C[N+](=O)[O-] | 89.7 |
| CSC/C(=N\O)[N+](=O)[O-] | 133.5 |

**C11H6F2N6O (±0.3 kcal/mol)**

| isomer | enthalpy above the lowest of these (kcal/mol) |
| --- | --- |
| FC(F)(/C=C\c1cncc2nnccc12)c1nnon1 | 1.4 |
| FC(F)(/C=C/c1cncc2nnccc12)c1nnon1 | 0.0 |

**C5H8O3 (±0.18 kcal/mol)**

| isomer | enthalpy above the lowest of these (kcal/mol) |
| --- | --- |
| CO[C@H]1O[C@@H]1C(C)=O | 0.2 |
| CO[C@H]1O[C@H]1C(C)=O | 0.0 |

**C7H11NO4 (±0.2 kcal/mol)**

| isomer | enthalpy above the lowest of these (kcal/mol) |
| --- | --- |
| CO[C@H]1C[C@H](NC(C)=O)OC1=O | 1.5 |
| CO[C@H]1C[C@@H](NC(C)=O)OC1=O | 0.0 |

**C9H9NO3 (±0.2 kcal/mol)**

| isomer | enthalpy above the lowest of these (kcal/mol) |
| --- | --- |
| O=C/C(COc1ccccc1)=N\O | 2.0 |
| O=C/C(COc1ccccc1)=N/O | 0.0 |

**C8H7FN2O2 (±0.2 kcal/mol)**

| isomer | enthalpy above the lowest of these (kcal/mol) |
| --- | --- |
| O=[N+]([O-])c1ccc(C/N=C/F)cc1 | 0.9 |
| O=[N+]([O-])c1ccc(C/N=C\F)cc1 | 0.0 |

**C9H9FN2 (±0.2 kcal/mol)**

| isomer | enthalpy above the lowest of these (kcal/mol) |
| --- | --- |
| Nc1ccc(/C=C/C=N\F)cc1 | 0.0 |
| Nc1ccc(/C=C/C=N/F)cc1 | 0.0 |
| Nc1ccc(/C=C\C=N/F)cc1 | 2.9 |
| Nc1ccc(/C=C\C=N\F)cc1 | 2.8 |